# Conformers, calculated (isolated molecules, atoms numbered as in the SMILES, hydrogens last, from a machine-learned potential, ±0.1 kcal/mol)

## CN(C)[C@@H]1[C@H]2CCC[C@H]21

| conformer | shape | ΔE (kcal/mol) |
| --- | --- | --- |
| 1 | C1-N2-C4-C5 -84° | 0.00 |
| 2 | C1-N2-C4-C5 -83° | 2.81 |
| 3 | C1-N2-C4-C5 53° | 4.40 |
| 4 | C1-N2-C4-C5 54° | 6.96 |

## C#CC/C=N/CO

| conformer | shape | ΔE (kcal/mol) |
| --- | --- | --- |
| 1 | C2-C3-C4-N5 -129°; C4-N5-C6-O7 127°; N5-C6-O7-H14 49° | 0.00 |
| 2 | C2-C3-C4-N5 131°; C4-N5-C6-O7 128°; N5-C6-O7-H14 48° | 0.09 |
| 3 | C2-C3-C4-N5 -129°; C4-N5-C6-O7 1°; N5-C6-O7-H14 -178° | 0.31 |

## C#CC/C=N\CO

| conformer | shape | ΔE (kcal/mol) |
| --- | --- | --- |
| 1 | C2-C3-C4-N5 -151°; C4-N5-C6-O7 -57°; N5-C6-O7-H14 -70° | 0.00 |
| 2 | C2-C3-C4-N5 -106°; C4-N5-C6-O7 177°; N5-C6-O7-H14 -2° | 0.03 |
| 3 | C2-C3-C4-N5 122°; C4-N5-C6-O7 -59°; N5-C6-O7-H14 -62° | 0.90 |
| 4 | C2-C3-C4-N5 -103°; C4-N5-C6-O7 177°; N5-C6-O7-H14 -178° | 3.27 |

## C/C=C/[C@](OCN)(c1nnsn1)[C@H]1CCC[C@H](S)[C@H]1C

| conformer | shape | ΔE (kcal/mol) |
| --- | --- | --- |
| 1 | C2-C3-C4-O5 -22°; C3-C4-O5-C6 -68°; C4-O5-C6-N7 -128°; O5-C6-N7-H28 -63°; C3-C4-C8-N9 161°; C4 on C13 equatorial; S18 on C17 axial; C20 on C19 axial | 0.00 |
| 2 | C2-C3-C4-O5 -26°; C3-C4-O5-C6 -63°; C4-O5-C6-N7 -139°; O5-C6-N7-H28 72°; C3-C4-C8-N9 -29°; C4 on C13 equatorial; S18 on C17 axial; C20 on C19 axial | 3.34 |
| 3 | C2-C3-C4-O5 -24°; C3-C4-O5-C6 -66°; C4-O5-C6-N7 -138°; O5-C6-N7-H28 -169°; C3-C4-C8-N9 158°; C4 on C13 equatorial; S18 on C17 axial; C20 on C19 axial | 3.58 |
| 4 | C2-C3-C4-O5 122°; C3-C4-O5-C6 -52°; C4-O5-C6-N7 -142°; O5-C6-N7-H28 79°; C3-C4-C8-N9 -64°; C4 on C13 equatorial; S18 on C17 axial; C20 on C19 axial | 4.26 |
| 5 | C2-C3-C4-O5 -23°; C3-C4-O5-C6 -71°; C4-O5-C6-N7 166°; O5-C6-N7-H28 59°; C3-C4-C8-N9 -179° | 4.94 |

## C/C=C/[C@](OCN)(c1nnsn1)[C@H]1CCC[C@@H](S)[C@@H]1C

| conformer | shape | ΔE (kcal/mol) |
| --- | --- | --- |
| 1 | C2-C3-C4-O5 -21°; C3-C4-O5-C6 -72°; C4-O5-C6-N7 167°; O5-C6-N7-H28 60°; C3-C4-C8-N9 -172°; C4 on C13 equatorial; S18 on C17 equatorial; C20 on C19 equatorial | 0.00 |
| 2 | C2-C3-C4-O5 115°; C3-C4-O5-C6 -54°; C4-O5-C6-N7 -142°; O5-C6-N7-H28 -59°; C3-C4-C8-N9 -60°; C4 on C13 equatorial; S18 on C17 equatorial; C20 on C19 equatorial | 1.03 |
| 3 | C2-C3-C4-O5 141°; C3-C4-O5-C6 -64°; C4-O5-C6-N7 168°; O5-C6-N7-H28 60°; C3-C4-C8-N9 -170°; C4 on C13 equatorial; S18 on C17 equatorial; C20 on C19 equatorial | 2.01 |
| 4 | C2-C3-C4-O5 -176°; C3-C4-O5-C6 -53°; C4-O5-C6-N7 -132°; O5-C6-N7-H28 -60°; C3-C4-C8-N9 -63°; C4 on C13 equatorial; S18 on C17 equatorial; C20 on C19 equatorial | 2.59 |
| 5 | C2-C3-C4-O5 -20°; C3-C4-O5-C6 -68°; C4-O5-C6-N7 -127°; O5-C6-N7-H28 -168°; C3-C4-C8-N9 -176°; C4 on C13 equatorial; S18 on C17 equatorial; C20 on C19 equatorial | 4.41 |

## C/C=C/[C@](OCN)(c1nnsn1)[C@@H]1CCC[C@H](S)[C@H]1C

| conformer | shape | ΔE (kcal/mol) |
| --- | --- | --- |
| 1 | C2-C3-C4-O5 -8°; C3-C4-O5-C6 -72°; C4-O5-C6-N7 -121°; O5-C6-N7-H28 56°; C3-C4-C8-N9 174°; C4 on C13 equatorial; S18 on C17 equatorial; C20 on C19 equatorial | 0.00 |
| 2 | C2-C3-C4-O5 -6°; C3-C4-O5-C6 -177°; C4-O5-C6-N7 -169°; O5-C6-N7-H28 60°; C3-C4-C8-N9 -167°; C4 on C13 equatorial; S18 on C17 equatorial; C20 on C19 equatorial | 1.42 |
| 3 | C2-C3-C4-O5 -6°; C3-C4-O5-C6 180°; C4-O5-C6-N7 -170°; O5-C6-N7-H28 59°; C3-C4-C8-N9 -168°; C4 on C13 equatorial; S18 on C17 equatorial; C20 on C19 equatorial | 1.48 |
| 4 | C2-C3-C4-O5 117°; C3-C4-O5-C6 -55°; C4-O5-C6-N7 102°; O5-C6-N7-H28 -65°; C3-C4-C8-N9 129° | 4.72 |
| 5 | C2-C3-C4-O5 -8°; C3-C4-O5-C6 179°; C4-O5-C6-N7 -172°; O5-C6-N7-H28 -81°; C3-C4-C8-N9 -167°; C4 on C13 equatorial; S18 on C17 equatorial; C20 on C19 equatorial | 5.36 |